Reaction enthalpies from bond strengths, computed (isolated molecules, 298.15 K, bond dissociation enthalpies in kJ/mol, ±2 kJ/mol):

ON=Cc1cocn1 + Br -> Brc1cocn1 + C=NO; broken C-C in ON=Cc1cocn1 502.4, Br-H in Br 364.7; formed C-Br in Brc1cocn1 356.1, C-H in C=NO 440.4; ΔH 867.1 - 796.5 = 70.6 kJ/mol